**Calculated conformers (gas phase, atoms numbered as in the SMILES, hydrogens last, ±0.4 kJ/mol)**

**CO/C(CC1CCC1)=N/CC1CCC1**

| conformer | shape | ΔE (kJ/mol) |
| --- | --- | --- |
| 1 | C1-O2-C3-C4 176°; O2-C3-C4-C5 -95°; C3-C4-C5-C6 64°; C3-N9-C10-C11 112°; N9-C10-C11-C12 49° | 0.00 |
| 2 | C1-O2-C3-C4 -176°; O2-C3-C4-C5 96°; C3-C4-C5-C6 -170°; C3-N9-C10-C11 116°; N9-C10-C11-C12 169° | 0.29 |
| 3 | C1-O2-C3-C4 -178°; O2-C3-C4-C5 84°; C3-C4-C5-C6 -61°; C3-N9-C10-C11 172°; N9-C10-C11-C12 52° | 1.31 |
| 4 | C1-O2-C3-C4 -177°; O2-C3-C4-C5 87°; C3-C4-C5-C6 -174°; C3-N9-C10-C11 174°; N9-C10-C11-C12 -68° | 1.66 |
| 5 | C1-O2-C3-C4 179°; O2-C3-C4-C5 -68°; C3-C4-C5-C6 -173°; C3-N9-C10-C11 -179°; N9-C10-C11-C12 -68° | 2.33 |

**CP(C)c1cccnc1Oc1ccccc1**

| conformer | shape | ΔE (kJ/mol) |
| --- | --- | --- |
| 1 | C1-P2-C4-C5 -15°; N8-C9-O10-C11 7°; C9-O10-C11-C12 73° | 0.00 |
| 2 | C1-P2-C4-C5 12°; N8-C9-O10-C11 16°; C9-O10-C11-C12 64° | 0.20 |
| 3 | C1-P2-C4-C5 128°; N8-C9-O10-C11 -8°; C9-O10-C11-C12 -72° | 1.14 |

**C[C@@H](C=O)C[N+](=O)[O-]**

| conformer | shape | ΔE (kJ/mol) |
| --- | --- | --- |
| 1 | C1-C2-C3-O4 125°; C1-C2-C5-N6 61°; C2-C5-N6-O7 63° | 0.00 |
| 2 | C1-C2-C3-O4 177°; C1-C2-C5-N6 -59°; C2-C5-N6-O7 -28° | 3.97 |
| 3 | C1-C2-C3-O4 -17°; C1-C2-C5-N6 -58°; C2-C5-N6-O7 -54° | 4.37 |
| 4 | C1-C2-C3-O4 -91°; C1-C2-C5-N6 174°; C2-C5-N6-O7 50° | 8.81 |

**COB(O)C[C@@](C)(B(O)O)c1n[nH]c(SC)c1C(=O)P(C)C**

| conformer | shape | ΔE (kJ/mol) |
| --- | --- | --- |
| 1 | C1-O2-B3-O4 7°; O2-B3-O4-H26 -178°; O2-B3-C5-C6 55°; B3-C5-C6-C7 -65°; C5-C6-B8-O9 159°; hydrogen bond O9-H···N12 1.93 Å | 0.00 |
| 2 | C1-O2-B3-O4 5°; O2-B3-O4-H26 -4°; O2-B3-C5-C6 108°; B3-C5-C6-C7 -171°; C5-C6-B8-O9 75° | 2.26 |

**Cc1cnccc1[C@@H](N)[N+](=O)[O-]**

| conformer | shape | ΔE (kJ/mol) |
| --- | --- | --- |
| 1 | C6-C7-C8-N9 -97°; C7-C8-N9-H20 56°; C7-C8-N10-O11 77° | 0.00 |
| 2 | C6-C7-C8-N9 127°; C7-C8-N9-H20 64°; C7-C8-N10-O11 66° | 7.76 |
| 3 | C6-C7-C8-N9 -38°; C7-C8-N9-H20 -61°; C7-C8-N10-O11 -89° | 16.37 |
| 4 | C6-C7-C8-N9 -44°; C7-C8-N9-H20 -147°; C7-C8-N10-O11 88° | 16.38 |

**C[Si](C)(C)C[C@@H](C(=O)O)C1CC1**

| conformer | shape | ΔE (kJ/mol) |
| --- | --- | --- |
| 1 | C1-Si2-C5-C6 -171°; Si2-C5-C6-C7 75°; C5-C6-C7-O8 39°; C6-C7-O9-H25 -177°; C5-C6-C10-C11 158° | 0.00 |
| 2 | C1-Si2-C5-C6 169°; Si2-C5-C6-C7 62°; C5-C6-C7-O8 -118°; C6-C7-O9-H25 180°; C5-C6-C10-C11 158° | 0.71 |
| 3 | C1-Si2-C5-C6 76°; Si2-C5-C6-C7 170°; C5-C6-C7-O8 92°; C6-C7-O9-H25 177°; C5-C6-C10-C11 167° | 4.88 |
| 4 | C1-Si2-C5-C6 157°; Si2-C5-C6-C7 -73°; C5-C6-C7-O8 -25°; C6-C7-O9-H25 178°; C5-C6-C10-C11 75° | 7.31 |
| 5 | C1-Si2-C5-C6 55°; Si2-C5-C6-C7 64°; C5-C6-C7-O8 -129°; C6-C7-O9-H25 179°; C5-C6-C10-C11 36° | 8.65 |